# Computed vibrations (isolated molecules, harmonic)

## O=C(CS)C[C@H](O)C(F)(F)F, C5H7F3O2S

Harmonic vibrations (cm^-1): 34, 44, 74, 101, 139, 171, 237, 260, 266, 322, 346, 429, 477, 513, 533, 562, 583, 607, 697, 734, 804, 842, 889, 919, 1000, 1068, 1124, 1155, 1162, 1214, 1229, 1239, 1267, 1288, 1318, 1363, 1403, 1444, 1468, 1497, 1756, 2704, 3037, 3048, 3081, 3104, 3155, 3785
Zero-point energy: 77.9 kcal/mol
Entropy at 298.15 K (vibrations below 60 cm^-1 counted as 60): 452.6 J/(mol K)
Rotational constants (GHz): 1.776, 0.454, 0.403

## O=C(CS)C[C@H](O)CCO, C6H12O3S

Harmonic vibrations (cm^-1): 32, 50, 68, 108, 129, 168, 211, 257, 290, 302, 360, 417, 459, 509, 543, 570, 592, 602, 732, 802, 835, 872, 893, 929, 975, 1004, 1061, 1097, 1111, 1120, 1145, 1198, 1223, 1239, 1253, 1268, 1323, 1345, 1386, 1396, 1402, 1434, 1456, 1467, 1469, 1474, 1520, 1753, 2703, 2987, 2999, 3028, 3034, 3080, 3081, 3088, 3092, 3154, 3761, 3782
Zero-point energy: 113.9 kcal/mol
Entropy at 298.15 K (vibrations below 60 cm^-1 counted as 60): 451.3 J/(mol K)
Rotational constants (GHz): 2.839, 0.434, 0.400

## O=C(CS)CC(O)O, C4H8O3S

Harmonic vibrations (cm^-1): 29, 81, 112, 153, 182, 260, 311, 329, 399, 451, 502, 558, 612, 728, 756, 822, 882, 931, 940, 980, 1062, 1102, 1132, 1166, 1221, 1255, 1316, 1340, 1387, 1415, 1448, 1471, 1497, 1758, 2693, 3044, 3064, 3078, 3093, 3134, 3712, 3836
Zero-point energy: 77.5 kcal/mol
Entropy at 298.15 K (vibrations below 60 cm^-1 counted as 60): 400.2 J/(mol K)
Rotational constants (GHz): 3.829, 0.844, 0.801

## O=C(CS)C[C@H](O)OC(F)(F)F, C5H7F3O3S

Harmonic vibrations (cm^-1): 16, 21, 60, 72, 94, 156, 191, 201, 257, 315, 358, 400, 447, 484, 515, 541, 611, 620, 663, 679, 722, 752, 805, 831, 899, 926, 978, 1018, 1055, 1127, 1165, 1203, 1218, 1241, 1252, 1285, 1308, 1318, 1396, 1413, 1461, 1472, 1497, 1751, 2702, 3077, 3083, 3122, 3143, 3158, 3689
Zero-point energy: 81.2 kcal/mol
Entropy at 298.15 K (vibrations below 60 cm^-1 counted as 60): 471.8 J/(mol K)
Rotational constants (GHz): 1.476, 0.391, 0.355

## O=C(C[SiH3])C[C@H](O)[C@@H]1CO1, C6H12O3Si

Harmonic vibrations (cm^-1): 27, 44, 83, 105, 111, 156, 172, 248, 271, 332, 376, 472, 508, 517, 536, 552, 644, 683, 726, 769, 846, 853, 900, 930, 940, 964, 965, 969, 1026, 1049, 1102, 1109, 1126, 1156, 1168, 1185, 1204, 1226, 1265, 1295, 1349, 1394, 1421, 1449, 1456, 1461, 1530, 1752, 2255, 2265, 2276, 3029, 3055, 3074, 3099, 3122, 3129, 3168, 3228, 3765
Zero-point energy: 108.5 kcal/mol
Entropy at 298.15 K (vibrations below 60 cm^-1 counted as 60): 451.4 J/(mol K)
Rotational constants (GHz): 1.897, 0.592, 0.539

## O=C(C[SiH3])C[C@H](O)[SiH3], C4H12O2Si2

Harmonic vibrations (cm^-1): 43, 45, 100, 105, 134, 150, 158, 239, 288, 336, 412, 518, 524, 540, 552, 614, 638, 655, 738, 785, 838, 893, 908, 934, 944, 960, 962, 964, 969, 1032, 1063, 1102, 1152, 1184, 1216, 1238, 1324, 1387, 1407, 1439, 1452, 1745, 2239, 2252, 2257, 2267, 2276, 2280, 2991, 3020, 3056, 3065, 3124, 3770
Zero-point energy: 93.3 kcal/mol
Entropy at 298.15 K (vibrations below 60 cm^-1 counted as 60): 444.0 J/(mol K)
Rotational constants (GHz): 2.696, 0.612, 0.535